**Dissociation curves, computed (gas phase, molecules kept rigid in the shapes that they have in contact, zero with the same shapes far apart, from a machine-learned potential, ±0.4 kJ/mol)**

CC(=S)CN and CN(C)C (trimethylamine), H···N:

distance (Å): interaction energy (kJ/mol)
1.76: -13
1.96: -27
2.16: -30
2.36: -28
2.56: -25
2.86: -19
3.16: -14
3.66: -9
4.16: -6
5.16: -2
6.16: -1
8.16: 0

CNC(C)=O (N-methylacetamide) and CC(C)C (isobutane), C···C:

3.19: -6
3.39: -13
3.59: -15
3.79: -14
3.99: -12
4.29: -9
4.59: -6
5.09: -4
5.59: -2
6.59: -1
7.59: 0
9.59: 0

FF (fluorine) and CC(C)C (isobutane), F···C:

2.81: -1
3.01: -3
3.21: -4
3.41: -4
3.61: -3
3.91: -2
4.21: -2
4.71: -1
5.21: 0
6.21: 0
7.21: 0
9.21: 0

SC1=CCC1 and c1ccncc1 (pyridine), S···C:

3.38: -9
3.58: -17
3.78: -19
3.98: -18
4.18: -16
4.48: -12
4.78: -9
5.28: -6
5.78: -4
6.78: -1
7.78: -1
9.78: 0